## Computed isomers (isolated molecules, 298.15 K)

### C14H18N2O4S (±0.013 eV)

isomer: relative enthalpy (eV)
C=C(NC(=O)[C@H]1CC[C@H](OC)c2ccccc21)S(N)(=O)=O: 0.161
C=C(NC(=O)[C@H]1CC[C@@H](OC)c2ccccc21)S(N)(=O)=O: 0.000

### C8H11N3Si (±0.02 eV)

C[Si](C)(C)c1cncc(C#N)n1: 0.130
C[Si](C)(C)c1ccnc(C#N)n1: 0.000

### C8H12O2S (±0.009 eV)

CS/C(=C/OC(C)=O)C1CC1: 0.000
CS/C(=C\OC(C)=O)C1CC1: 0.031

### C14H22ClNOS (±0.03 eV)

COCC#C[C@]1(Cl)N[C@@H]2CCC[C@H]2C[C@H](C)[C@@H]1S: 2.563
C=C(C(N)=O)[C@]1(Cl)CCC[C@@H]2SCCCCC[C@H]21: 0.000